**Geometry, calculated (gas phase, Å, at the energy minimum)**

17
C6H9FS
C -0.4576 -0.3976 -0.1869
F 2.1212 0.4609 2.9270
H 2.8857 0.8934 1.1295
H 1.8690 -0.5570 1.2139
C 0.7877 1.3082 1.1829
H 0.2771 -1.1650 0.0029
H -1.3384 0.5102 -2.0087
H -2.6743 -0.2464 -0.0577
C -1.8701 -0.8875 -0.3862
C 1.9673 0.4748 1.5421
S -0.5805 -1.7037 -2.7214
H -2.0438 -1.9469 -0.2745
C -0.2497 0.9208 0.4339
C -1.0699 -0.4404 -1.5707
H 0.7997 2.3172 1.5750
H -1.0346 1.6468 0.2462
H 0.6111 -1.1879 -3.0473

Structure: FC/C=C\[C@H]1C[C@@H]1S

23
C10H11FO
C -1.3285 0.1662 2.8321
H 1.7059 -3.6214 -0.6008
H 1.0960 2.4746 0.6492
F 1.3444 -3.5085 -2.5640
H -0.7801 1.5809 -1.6457
C 1.5711 -1.5741 -1.2246
C 0.1809 1.9100 -1.2781
H 0.0738 -3.0858 -1.0586
O -0.2064 0.5922 2.1926
H 2.1862 1.0284 -0.9763
C 1.1351 -2.9931 -1.2845
H 0.5937 2.7733 -1.7758
H -2.5579 1.6050 0.1655
H -1.1723 -0.3433 3.7644
C -2.4351 0.4945 2.1249
C 0.7356 -0.5778 -0.9251
C -0.6119 1.2141 1.0470
H -0.3086 -0.8035 -0.7290
H -3.4532 0.2823 2.3979
C 1.1340 0.8327 -0.8245
C -1.9669 1.1817 0.9579
H 2.6165 -1.3727 -1.4288
C 0.4475 1.7446 0.1843

Structure: FC/C=C/[C@H]1C[C@H]1c1ccco1

23
C10H11FO
C 2.2321 1.6560 -1.2450
H -1.3943 -2.0833 0.6867
H 2.6631 2.4202 -1.8667
C -1.8643 0.7655 0.8898
H -2.1648 0.1823 -1.0862
H 1.4345 0.1011 -2.6708
C -1.2726 0.5572 2.2398
H 2.5581 2.3246 0.8598
C -1.7295 -0.0853 -0.1304
C 1.5888 0.4461 -1.6640
C -0.4481 -1.9955 -1.3017
C 0.4884 -1.4480 -0.2654
H -0.4909 -3.0659 -1.4266
H -0.7850 -0.4110 2.3269
H 1.0165 -2.1676 0.3462
O 1.5785 0.5248 0.5647
H -2.4170 1.6858 0.7487
C 2.1984 1.6470 0.1079
H -0.5610 -1.4214 -2.2104
C 1.2114 -0.2023 -0.5329
H -0.5500 1.3385 2.4750
C -1.0183 -1.3901 -0.0540
F -2.2740 0.6211 3.2088

Structure: FC/C=C\[C@H]1C[C@H]1c1ccco1

25
C11H12FN
C 0.4551 0.7946 1.5099
C -2.0164 0.9405 1.0273
H -1.9664 2.0203 1.0198
H 0.1871 2.4752 0.0984
C -1.0274 -1.2065 1.2625
C 2.1076 -0.5455 -1.5966
H -2.4136 -2.8280 1.0259
F 2.5409 -0.6139 -3.9187
C -2.2817 -1.7537 1.0332
C -0.8763 0.1794 1.2599
H 0.8268 0.6528 2.5163
N -3.3812 -1.0274 0.8060
C 1.7531 -1.1571 -2.9040
C 1.2338 0.1565 -0.8723
H 0.2274 0.2964 -1.2560
C -3.2309 0.2976 0.8094
H -4.1271 0.8774 0.6289
C 0.8702 2.0556 0.8231
C 1.5325 0.7535 0.4371
H 0.7103 -0.9660 -3.1541
H 3.1208 -0.6958 -1.2408
H 1.9357 -2.2314 -2.9115
H 1.4532 2.7770 1.3739
H -0.1745 -1.8510 1.4274
H 2.5410 0.5995 0.7950

Structure: FC/C=C/[C@H]1C[C@H]1c1ccncc1